Reaction energies (calculated, isolated molecules, 298.15 K, machine-learned potential, ±0.04 eV):

| reaction | type | ΔH (eV) | Gibbs energy of reaction (eV) |
| --- | --- | --- | --- |
| CC(CCC(F)(F)F)c1ccccc1 + ClCl ⇌ CC(CCC(F)(F)F)c1ccccc1Cl + Cl | chlorination of the aromatic ring | -1.262 | -1.224 |
| CC(CCC(F)(F)F)c1ccccc1 + ClCl ⇌ CC(CCC(F)(F)F)c1ccc(Cl)cc1 + Cl | chlorination of the aromatic ring | -1.269 | -1.240 |